Computed enthalpies of isomers (gas phase, 298.15 K)

**C13H16N4O4 (±0.9 kcal/mol)**

| isomer | ΔH relative to the lowest isomer listed (kcal/mol) |
| --- | --- |
| O=C(O)CC(=O)[C@@H]1CCNC[C@@H]1NC(=O)c1ccncn1 | 0.0 |
| CCOC#Cc1cc(CNC(C)=O)nc(OCC(N)=O)n1 | 52.0 |

**C14H17NO (±0.3 kcal/mol)**

| isomer | ΔH relative to the lowest isomer listed (kcal/mol) |
| --- | --- |
| Cc1ccc(CC(=O)/N=C\C2CCC2)cc1 | 0.0 |
| Cc1ccc(CC(=O)/N=C/C2CCC2)cc1 | 0.1 |

**C13H22OS (±0.2 kcal/mol)**

| isomer | ΔH relative to the lowest isomer listed (kcal/mol) |
| --- | --- |
| C1CC[C@@H]2O[C@@H]3SCCC[C@@H]3CC[C@H]2C1 | 0.0 |
| C1CC[C@@H]2O[C@@H]3SCCC[C@H]3CC[C@H]2C1 | 1.5 |
| C1CC[C@@H]2O[C@@H]3SCCC[C@H]3CC[C@@H]2C1 | 2.2 |
| C1CC[C@@H]2O[C@@H]3SCCC[C@@H]3CC[C@@H]2C1 | 4.9 |